# Geometry, computed (isolated molecules, Å, at the energy minimum)

## Fc1ccc(CC[C@H](Cl)[C@@H]2CO2)cc1, C11H12ClFO

26
Fc1ccc(CC[C@H](Cl)[C@@H]2CO2)cc1
C -2.1088 -0.9679 2.0204
H 0.8457 3.1076 -2.9961
H -0.2670 1.3273 3.7031
H 0.9066 -2.3639 -0.2186
H -0.1231 2.6333 -1.5065
F -2.7037 0.4863 3.7655
H 1.4719 0.4778 2.1418
C -0.4928 0.5579 2.9799
H -1.3819 -2.2090 0.4331
C -1.7680 0.0247 2.9191
H 1.7972 0.5388 -0.5213
C 0.4681 0.0740 2.1007
Cl -0.4199 -1.5768 -2.5533
C 0.1954 -0.0914 -1.7470
H 1.2035 0.6728 -3.5397
C 0.4650 0.9437 -2.7925
H 2.1540 -1.5604 0.7187
H 2.2148 -0.7841 -1.6078
C 0.2580 2.3581 -2.4826
H -0.6174 0.2476 -1.1069
C -1.1311 -1.4372 1.1487
C 1.4397 -0.4077 -0.9375
H -3.1153 -1.3584 2.0083
C 0.1659 -0.9268 1.1757
O -0.6637 1.6380 -3.3048
C 1.2072 -1.4042 0.1998

Rotational constants (GHz): 0.960, 0.319, 0.298

## Fc1ccc(CC[C@H](Cl)c2ccc(F)cc2)cc1, C15H13ClF2

31
Fc1ccc(CC[C@H](Cl)c2ccc(F)cc2)cc1
H -0.2123 0.8065 -0.2061
F -5.2339 -0.3871 -1.3330
H -1.2143 0.7912 -2.9382
H 0.6060 1.7731 4.2494
C -1.9836 -1.9321 -1.0923
H 2.1123 -1.0649 -0.8064
C 1.2206 1.4954 3.4065
C -3.1750 0.3141 -2.2187
C 0.6731 1.2411 2.1524
C 3.4250 1.0477 2.5063
H 0.6691 -0.6683 -2.7866
C 2.8606 0.7959 1.2640
H -0.3966 1.3229 2.0127
C 1.0460 -0.8714 -0.6770
H 4.4905 0.9859 2.6693
C -1.1976 -1.0363 -1.8187
C 1.4810 0.8876 1.0758
H 0.4877 -2.3017 -2.1684
H -3.6583 1.1789 -2.6484
C 0.8500 0.5747 -0.2491
Cl 1.5035 1.6759 -1.5263
H 0.7018 -1.4936 0.1539
H 3.5011 0.5453 0.4294
C -3.3472 -1.7232 -0.9230
H -3.9642 -2.4141 -0.3679
C 0.2863 -1.2520 -1.9499
C -3.9159 -0.5975 -1.4914
F 3.1321 1.6399 4.7585
C -1.8112 0.0848 -2.3762
C 2.5894 1.3923 3.5558
H -1.5259 -2.8112 -0.6564

Rotational constants (GHz): 0.670, 0.171, 0.153

## Fc1ccc(CC[C@H](Cl)c2ccncc2)cc1, C14H13ClFN

30
Fc1ccc(CC[C@H](Cl)c2ccncc2)cc1
C -0.1036 2.2111 -3.4458
N -2.0329 -3.6614 2.4400
C -1.1483 -3.0170 3.2083
H 2.9547 0.7736 -0.0821
H -0.9165 -3.4841 4.1564
H 0.1354 3.0609 -0.1990
C 1.2290 1.4691 -1.1306
H 0.9626 0.6454 -4.4333
C -2.3332 -3.0971 1.2704
F -0.7470 2.5710 -4.5691
C -0.2095 0.0220 1.1462
C 0.7916 1.1577 -3.4983
C 0.3207 2.5273 -1.1222
C -1.7818 -1.8998 0.8255
Cl -0.3186 1.3053 2.4063
C 1.9153 1.0248 0.1330
H -3.0541 -3.6235 0.6582
C 1.4524 0.7937 -2.3313
H 2.1591 -0.0261 -2.3579
C -0.8635 -1.2393 1.6319
H 1.7999 -0.5236 1.6421
H 0.1506 -1.3393 3.5321
C 1.2456 -0.2004 0.7594
H 1.9233 1.8398 0.8562
C -0.5423 -1.8195 2.8555
H -0.7656 0.4152 0.2976
H -1.0566 3.7269 -2.2828
C -0.3537 2.9073 -2.2788
H -2.0721 -1.4913 -0.1333
H 1.2593 -1.0286 0.0453

Rotational constants (GHz): 0.756, 0.209, 0.187

## N#C[C@H](Cl)CCC1CCC1, C8H12ClN

22
N#C[C@H](Cl)CCC1CCC1
C -0.8086 -2.9892 -1.2372
H 0.4967 -0.6892 -1.0237
H 1.7913 1.4570 -1.1582
C 1.5178 1.7941 -0.1578
C 0.4799 0.8368 0.4682
H 1.4285 -1.0895 0.4123
C -0.6304 1.7457 -0.1108
H 0.3830 3.5183 -1.0935
C -0.7109 -2.8382 0.2149
H 0.1912 -3.3437 0.5529
H 0.4219 3.4939 0.6781
H 0.5005 0.9307 1.5571
H -0.9318 1.3938 -1.0989
H -1.6282 -0.9096 0.3053
C 0.5010 -0.6224 0.0676
C -0.6973 -1.3742 0.6332
H -1.5194 1.9238 0.4907
Cl -2.0789 -3.7028 0.9773
H -0.6835 -1.3474 1.7232
N -0.8631 -3.0711 -2.3892
H 2.4229 2.0079 0.4063
C 0.4172 2.8754 -0.2178

Rotational constants (GHz): 2.276, 0.469, 0.428

## N#C[C@H](Cl)CCc1ccc(C(F)(F)F)cc1, C11H9ClF3N

25
N#C[C@H](Cl)CCc1ccc(C(F)(F)F)cc1
F -1.4934 4.3463 -0.0238
C 1.0211 0.4923 1.0240
H 0.4686 -1.2916 -1.6593
F 0.5576 4.5790 0.5978
H -2.2289 2.0042 -0.4018
C 0.9615 1.8477 0.7330
H 0.9297 -3.6067 0.2705
H -2.1110 -0.4088 0.1150
C -0.2111 2.3883 0.2148
H 1.9321 0.0754 1.4341
C -1.2485 0.2216 0.2874
C 0.0157 -1.8157 1.0730
C -0.0800 -0.3372 0.8026
C 0.9019 -2.5392 0.0546
Cl 1.4780 -3.2194 -2.5168
C 0.4192 -2.3414 -1.3784
C -0.2635 3.8404 -0.1558
H 0.4353 -1.9857 2.0651
F 0.1014 4.0345 -1.4321
H 1.8153 2.4838 0.9146
C -0.9604 -2.7964 -1.5513
C -1.3179 1.5787 -0.0072
N -2.0640 -3.1322 -1.6292
H -0.9821 -2.2556 1.0663
H 1.9235 -2.1625 0.1031

Rotational constants (GHz): 0.921, 0.199, 0.197